**Geometry and vibrations (computed, gas phase, Å, at the energy minimum)**

Cc1cc(NC(=O)[C@@H](F)C(F)(F)F)cc(OC(=O)[C@H]2CC[C@H]2N)c1, C15H16F4N2O3:

40
C15H16F4N2O3
C -2.2791 3.3901 1.0654
C -1.6478 2.0529 0.7982
C -2.4190 1.0160 0.2721
C -1.8279 -0.2159 0.0061
N -2.5404 -1.3095 -0.5245
C -3.8536 -1.3739 -0.8389
O -4.6829 -0.4956 -0.7264
C -4.2888 -2.7346 -1.3866
F -3.2098 -3.5196 -1.7279
C -5.0932 -3.5219 -0.3563
F -4.3786 -3.7189 0.7520
F -6.2076 -2.8844 -0.0314
F -5.4201 -4.7149 -0.8485
C -0.4734 -0.4312 0.2632
C 0.2723 0.6113 0.7789
O 1.6069 0.4579 1.1340
C 2.4816 -0.0879 0.2398
O 2.1652 -0.4878 -0.8484
C 3.8680 -0.0080 0.7792
C 4.8763 -0.9075 0.0377
C 5.2461 0.2744 -0.8831
C 4.6125 1.2364 0.1312
N 3.9166 2.3686 -0.4106
C -0.2961 1.8470 1.0509
H -3.2878 3.2724 1.4565
H -2.3475 3.9720 0.1459
H -1.6950 3.9636 1.7820
H -3.4682 1.1605 0.0755
H -2.0055 -2.1423 -0.7078
H -4.9097 -2.5730 -2.2650
H -0.0136 -1.3854 0.0551
H 3.8471 -0.0337 1.8650
H 5.6942 -1.1947 0.6943
H 4.4624 -1.7895 -0.4422
H 6.2923 0.4333 -1.1306
H 4.6556 0.2516 -1.7977
H 5.3489 1.5894 0.8518
H 3.2177 2.0849 -1.0854
H 3.4624 2.9184 0.3053
H 0.3198 2.6298 1.4710

Frequencies (harmonic, cm-1): 10, 13, 17, 28, 33, 41, 46, 59, 86, 102, 122, 148, 162, 196, 208, 224, 236, 251, 266, 287, 303, 320, 325, 334, 374, 379, 462, 490, 505, 521, 524, 543, 553, 559, 585, 603, 615, 655, 671, 693, 707, 734, 746, 771, 824, 837, 849, 862, 887, 890, 904, 920, 938, 955, 972, 994, 1011, 1017, 1023, 1044, 1065, 1071, 1097, 1122, 1154, 1159, 1177, 1183, 1187, 1190, 1232, 1250, 1262, 1264, 1268, 1288, 1295, 1303, 1304, 1326, 1337, 1365, 1391, 1397, 1419, 1430, 1475, 1479, 1483, 1497, 1500, 1520, 1601, 1652, 1660, 1667, 1769, 1798, 3043, 3074, 3082, 3083, 3112, 3121, 3126, 3134, 3135, 3150, 3196, 3214, 3243, 3502, 3597, 3619
Zero-point energy: 190.8 kcal/mol
Entropy at 298.15 K (vibrations below 60 cm^-1 counted as 60): 678.0 J/(mol K)
Rotational constants (GHz): 0.438, 0.093, 0.081

Cc1cc(NC(=O)CS)c(Cc2c([N+](=O)[O-])cnnc2C#CS)o1, C14H12N4O4S2:

36
C14H12N4O4S2
C 0.2284 -4.6571 0.0971
C -0.0564 -3.2133 -0.0682
C -0.5231 -2.4701 -1.1002
C -0.6163 -1.1273 -0.6121
N -1.0297 -0.0103 -1.3526
C -1.8711 0.9372 -0.8717
O -2.3696 0.8950 0.2399
C -2.1782 2.1063 -1.7937
S -1.0764 2.3771 -3.2035
C -0.1918 -1.1427 0.6786
C 0.0171 -0.0832 1.7053
C 0.5983 1.1558 1.0748
C 0.0685 2.4258 1.1233
N -1.0946 2.7828 1.9425
O -1.2137 2.2280 3.0227
O -1.8304 3.6495 1.4994
C 0.6310 3.4513 0.3655
N 1.6928 3.2717 -0.4065
N 2.2801 2.0782 -0.4358
C 1.7678 1.0686 0.2760
C 2.4804 -0.1638 0.2022
C 3.0609 -1.2270 0.2094
S 3.9127 -2.6756 0.1600
O 0.1459 -2.4190 1.0235
H 1.2762 -4.8288 0.3445
H 0.0082 -5.1788 -0.8305
H -0.3816 -5.0858 0.8910
H -0.7829 -2.8264 -2.0818
H -0.6656 0.1288 -2.2834
H -3.1689 1.9418 -2.2169
H -2.2399 2.9954 -1.1702
H -0.0160 2.8016 -2.5022
H 0.7227 -0.4658 2.4456
H -0.9122 0.1552 2.2122
H 0.1999 4.4415 0.3772
H 3.1277 -3.3164 1.0381

Frequencies (harmonic, cm-1): 20, 39, 47, 50, 55, 71, 83, 96, 102, 119, 126, 131, 144, 161, 188, 190, 211, 230, 247, 262, 277, 295, 312, 320, 343, 374, 387, 405, 415, 437, 470, 505, 534, 555, 568, 615, 620, 625, 637, 647, 701, 730, 742, 759, 776, 799, 803, 819, 822, 846, 883, 905, 942, 973, 974, 984, 1009, 1018, 1020, 1065, 1099, 1153, 1178, 1187, 1192, 1218, 1228, 1240, 1268, 1276, 1288, 1302, 1348, 1375, 1394, 1422, 1427, 1429, 1447, 1463, 1484, 1498, 1566, 1568, 1596, 1631, 1634, 1689, 1736, 2239, 2676, 2683, 3044, 3061, 3076, 3108, 3134, 3146, 3150, 3217, 3260, 3565
Zero-point energy: 156.1 kcal/mol
Entropy at 298.15 K (vibrations below 60 cm^-1 counted as 60): 680.2 J/(mol K)
Rotational constants (GHz): 0.304, 0.164, 0.154

Cc1cc(NC(C)(C)C)ccc1/C=N/O, C12H18N2O:

33
C12H18N2O
C 0.3029 1.1072 -3.4904
C 0.5342 0.8239 -2.0353
C -0.3085 -0.0597 -1.3831
C -0.1780 -0.3951 -0.0236
N -1.0529 -1.3332 0.4949
C -1.3993 -1.5332 1.9069
C -1.7439 -0.2211 2.6130
C -2.6371 -2.4250 1.8995
C -0.2817 -2.2772 2.6380
C 0.8582 0.2094 0.6933
C 1.7049 1.1005 0.0512
C 1.5775 1.4286 -1.2993
C 2.5479 2.3797 -1.8252
N 2.5887 2.7800 -3.0406
O 3.6495 3.6937 -3.1960
H 0.1348 2.1693 -3.6604
H 1.1754 0.8394 -4.0839
H -0.5584 0.5470 -3.8495
H -1.1088 -0.5214 -1.9511
H -1.8234 -1.5188 -0.1248
H -2.0464 -0.4224 3.6409
H -2.5690 0.2752 2.1018
H -0.9014 0.4659 2.6369
H -2.9389 -2.6562 2.9194
H -2.4306 -3.3609 1.3801
H -3.4715 -1.9244 1.4053
H 0.6404 -1.7040 2.6837
H -0.0697 -3.2166 2.1298
H -0.5914 -2.4945 3.6605
H 1.0192 -0.0037 1.7363
H 2.5013 1.5604 0.6228
H 3.2851 2.7687 -1.1243
H 3.5909 3.9183 -4.1266

Frequencies (harmonic, cm-1): 31, 51, 87, 104, 132, 170, 179, 196, 224, 226, 235, 250, 278, 289, 342, 360, 377, 383, 403, 412, 437, 455, 462, 471, 530, 574, 607, 667, 734, 769, 780, 826, 853, 867, 932, 940, 943, 951, 964, 972, 979, 1004, 1050, 1056, 1062, 1064, 1154, 1210, 1241, 1245, 1262, 1270, 1291, 1298, 1329, 1364, 1402, 1405, 1420, 1424, 1430, 1452, 1483, 1483, 1491, 1493, 1493, 1507, 1510, 1524, 1544, 1553, 1618, 1661, 1671, 3031, 3039, 3046, 3046, 3102, 3106, 3113, 3118, 3119, 3128, 3128, 3136, 3143, 3149, 3172, 3242, 3603, 3847
Zero-point energy: 177.5 kcal/mol
Entropy at 298.15 K (vibrations below 60 cm^-1 counted as 60): 522.8 J/(mol K)
Rotational constants (GHz): 1.711, 0.246, 0.226

Cc1cc(N[C@@H](C)[C@@H]2CCNCN2)c2c(c1F)CCCC2, C17H26FN3:

47
C17H26FN3
C -2.9920 -2.1616 -2.8243
C -2.3116 -1.0722 -2.0496
C -0.9284 -1.0031 -1.9226
C -0.3062 0.0187 -1.2018
N 1.0899 0.0931 -1.1316
C 1.8941 -1.1077 -0.9243
C 3.1450 -1.0474 -1.7911
C 2.2312 -1.3033 0.5605
C 0.9833 -1.5491 1.4013
C 1.3313 -1.6113 2.8847
N 2.0993 -0.4511 3.3308
C 3.2589 -0.2693 2.4949
N 2.9113 -0.1140 1.0778
C -1.0922 1.0194 -0.5962
C -2.4843 0.9806 -0.7357
C -3.0469 -0.0711 -1.4431
F -4.3982 -0.1153 -1.5575
C -3.3877 2.0316 -0.1393
C -2.6303 3.2998 0.2217
C -1.3921 2.9422 1.0270
C -0.4226 2.1307 0.1769
H -2.2592 -2.8595 -3.2234
H -3.5663 -1.7512 -3.6541
H -3.6887 -2.7128 -2.1938
H -0.3298 -1.7515 -2.4242
H 1.4095 0.8170 -0.5051
H 1.3049 -1.9730 -1.2272
H 3.7187 -0.1422 -1.5881
H 3.7863 -1.9123 -1.6171
H 2.8665 -1.0202 -2.8425
H 2.8793 -2.1930 0.6415
H 0.5026 -2.4755 1.0785
H 0.2730 -0.7370 1.2313
H 1.9374 -2.4985 3.0877
H 0.4305 -1.6907 3.4917
H 1.5192 0.3776 3.2654
H 3.9040 -1.1450 2.6519
H 3.8026 0.6186 2.8123
H 3.7646 0.0415 0.5532
H -3.8618 1.6243 0.7587
H -4.1964 2.2439 -0.8379
H -3.2801 3.9733 0.7812
H -2.3303 3.8225 -0.6909
H -1.6940 2.3550 1.8993
H -0.8918 3.8366 1.3995
H 0.0880 2.7992 -0.5256
H 0.3594 1.7134 0.8193

Frequencies (harmonic, cm-1): 17, 25, 57, 77, 94, 103, 107, 129, 147, 188, 200, 218, 249, 253, 268, 282, 287, 309, 317, 347, 375, 401, 408, 426, 449, 478, 488, 518, 533, 538, 561, 595, 616, 645, 671, 684, 733, 752, 803, 824, 841, 844, 860, 865, 884, 895, 922, 928, 947, 952, 975, 996, 997, 1030, 1036, 1063, 1069, 1077, 1091, 1101, 1105, 1110, 1125, 1154, 1161, 1163, 1182, 1200, 1205, 1227, 1240, 1263, 1270, 1282, 1295, 1308, 1309, 1330, 1353, 1358, 1364, 1370, 1376, 1383, 1384, 1386, 1393, 1400, 1412, 1421, 1424, 1458, 1471, 1477, 1480, 1484, 1489, 1491, 1495, 1496, 1499, 1503, 1507, 1511, 1514, 1517, 1557, 1636, 1671, 2917, 2966, 2995, 3017, 3021, 3028, 3029, 3033, 3035, 3036, 3044, 3079, 3082, 3084, 3085, 3091, 3096, 3097, 3107, 3110, 3127, 3132, 3181, 3502, 3504, 3568
Zero-point energy: 261.2 kcal/mol
Entropy at 298.15 K (vibrations below 60 cm^-1 counted as 60): 599.9 J/(mol K)
Rotational constants (GHz): 0.439, 0.208, 0.172